Geometry, calculated (isolated molecules, Å, at the energy minimum)

C=Cc1cccnc1C(N)=O, C8H8N2O

Rotational constants (GHz): 1.411, 1.214, 0.659

19
C8H8N2O
H -3.195 0.582 -1.232
C -0.582 -0.458 2.914
H 2.184 0.493 -2.393
C 0.521 0.077 -0.581
O 2.565 -0.359 0.606
H -1.427 0.218 2.940
H 0.941 -1.372 1.804
H 3.693 0.168 -1.560
H -0.250 -0.871 3.855
C 0.061 -0.751 1.780
H -1.468 1.078 -2.963
C -1.725 -0.049 0.205
N 0.113 0.531 -1.774
C 2.019 -0.060 -0.442
C -2.147 0.436 -1.019
N 2.692 0.173 -1.589
C -0.362 -0.234 0.467
H -2.445 -0.313 0.967
C -1.187 0.710 -1.985

C=C(C)/C=C/C=C/C=C/CCO, C11H16O

Rotational constants (GHz): 3.288, 0.214, 0.211

28
C11H16O
H -4.093 0.256 1.976
C -1.473 0.787 0.775
C 1.831 -1.897 -1.703
H 0.016 1.528 -0.613
H -3.206 4.273 1.660
H -1.852 -0.114 1.245
C 1.281 -0.715 -1.380
H -0.207 -1.462 0.012
O 4.650 -1.400 -0.962
C -2.034 1.979 1.062
H 5.092 -2.567 -2.536
H -2.972 0.506 3.306
C -3.725 0.996 2.688
H 3.174 -1.135 -3.173
C 2.995 -2.062 -2.626
H 3.877 -1.159 -0.443
C 4.258 -2.427 -1.852
H 4.102 -3.368 -1.313
H 1.443 -2.797 -1.234
H -4.552 1.297 3.327
H 2.792 -2.851 -3.353
H -4.455 3.602 2.848
H 1.665 0.188 -1.845
C -3.630 3.421 2.174
C -3.146 2.184 1.978
C 0.182 -0.561 -0.452
H -1.640 2.868 0.579
C -0.374 0.629 -0.146

C=C(C)/C=C/C=C\C=C/CCO, C11H16O

Rotational constants (GHz): 2.696, 0.268, 0.258

28
C11H16O
H 3.379 1.136 0.223
H 4.823 -0.847 1.562
H 2.419 0.324 3.029
H 4.423 -1.100 3.264
H 2.717 -1.843 1.166
H -2.054 1.787 -2.761
H -5.227 -0.566 -1.583
C -1.444 0.057 -0.466
C -4.612 -0.088 -2.334
C 1.424 0.470 0.487
C -2.457 0.845 -3.134
H 3.886 1.199 2.605
H -5.076 0.160 -3.277
H 0.586 -0.440 2.270
H -0.780 0.528 -1.179
H -3.388 -0.637 -0.093
C 0.350 -0.114 1.266
C -3.318 0.183 -2.098
H -1.623 -0.759 1.516
C 3.998 -0.913 2.280
H -3.029 1.049 -4.035
C -0.918 -0.301 0.832
C 2.673 0.710 0.928
O 3.170 -2.024 1.994
C -2.728 -0.165 -0.814
C 3.215 0.398 2.289
H 1.203 0.741 -0.538
H -1.610 0.210 -3.399